## Geometry, calculated (gas phase, Å, at the energy minimum)

34
C10H19N3O2
H 0.4421 -0.9349 -2.5183
H -0.3919 -2.4264 -2.1255
H 0.0750 -2.1405 0.2498
C 0.6173 -0.8206 2.6397
C 0.6251 -1.5187 -0.4591
C 1.5628 -0.3129 1.5640
C 1.8345 0.6788 -0.6383
H -2.1779 0.6762 1.6018
H 2.4178 -0.9839 1.4578
H -2.8967 1.4492 -1.7205
C -1.1714 0.7308 -0.9759
H -1.1239 -0.2013 3.4914
C 0.8871 -0.1521 0.1857
N -0.5260 0.0773 2.7254
O -2.1275 2.8344 -0.6028
N -2.4375 1.4440 -0.8152
C -0.1695 -1.4235 -1.7589
H -1.6270 -0.9510 1.2240
H 0.3163 -1.8556 2.4203
H 3.8957 0.6378 -2.7627
C -1.2877 0.0621 1.4818
H 1.9432 0.6599 1.8856
H -0.5270 1.2790 -1.6766
C -0.4306 0.6395 0.3591
H -2.5835 3.0319 0.2176
O 3.4108 1.1411 -2.1054
C -1.4648 -0.6403 -1.5709
H -2.1505 -1.1850 -0.9185
H 1.1330 -0.8278 3.5997
N 2.5699 0.1652 -1.5393
H -0.1671 1.6557 0.6669
H -1.9694 -0.5188 -2.5329
H 1.5806 -2.0109 -0.6419
H 1.9188 1.7412 -0.4078
SMILES: O/N=C/[C@]12CCC[C@@H](NO)[C@H]1CNCC2